Calculated effects of one substituent (gas phase, 298.15 K, machine-learned potential, ±0.5 kcal/mol)

Bond dissociation enthalpy:

substituent	molecule	product	bond dissociation enthalpy (kcal/mol)
4-cyanophenyl	N#Cc1ccc(CC(N=O)[N+](=O)[O-])cc1	[CH2]c1ccc(C#N)cc1 + O=N[CH][N+](=O)[O-]	49.4
methoxy	COCC(N=O)[N+](=O)[O-]	[CH2]OC + O=N[CH][N+](=O)[O-]	57.4
methoxycarbonyl	COC(=O)CC(N=O)[N+](=O)[O-]	[CH2]C(=O)OC + O=N[CH][N+](=O)[O-]	58.0
trifluoromethyl	O=NC(CC(F)(F)F)[N+](=O)[O-]	O=N[CH][N+](=O)[O-] + [CH2]C(F)(F)F	61.2
methyl	CCC(N=O)[N+](=O)[O-]	[CH2]C + O=N[CH][N+](=O)[O-]	62.7
H	CC(N=O)[N+](=O)[O-]	[CH3] + O=N[CH][N+](=O)[O-]	63.1

Deprotonation enthalpy:

substituent	molecule	product	deprotonation enthalpy (kcal/mol)
nitro	O=C(C[N+](=O)[O-])Nc1cccc(C(=O)O)c1	O=C([CH-][N+](=O)[O-])Nc1cccc(C(=O)O)c1	321.6
formyl	O=CCC(=O)Nc1cccc(C(=O)O)c1	O=C[CH-]C(=O)Nc1cccc(C(=O)O)c1	325.9
carboxy	O=C(O)CC(=O)Nc1cccc(C(=O)O)c1	O=C(O)[CH-]C(=O)Nc1cccc(C(=O)O)c1	330.6
methylsulfonyl	CS(=O)(=O)CC(=O)Nc1cccc(C(=O)O)c1	CS(=O)(=O)[CH-]C(=O)Nc1cccc(C(=O)O)c1	333.5
trifluoromethyl	O=C(CC(F)(F)F)Nc1cccc(C(=O)O)c1	O=C([CH-]C(F)(F)F)Nc1cccc(C(=O)O)c1	344.8
vinyl	C=CCC(=O)Nc1cccc(C(=O)O)c1	C=C[CH-]C(=O)Nc1cccc(C(=O)O)c1	348.9
methylthio	CSCC(=O)Nc1cccc(C(=O)O)c1	CS[CH-]C(=O)Nc1cccc(C(=O)O)c1	350.8
acetamido	CC(=O)NCC(=O)Nc1cccc(C(=O)O)c1	CC(=O)N[CH-]C(=O)Nc1cccc(C(=O)O)c1	353.7
hydroxymethyl	O=C(CCO)Nc1cccc(C(=O)O)c1	O=C([CH-]CO)Nc1cccc(C(=O)O)c1	355.6
acetoxy	CC(=O)OCC(=O)Nc1cccc(C(=O)O)c1	CC(=O)O[CH-]C(=O)Nc1cccc(C(=O)O)c1	358.5
tert-butyl	CC(C)(C)CC(=O)Nc1cccc(C(=O)O)c1	CC(C)(C)[CH-]C(=O)Nc1cccc(C(=O)O)c1	360.4
hydroxy	O=C(CO)Nc1cccc(C(=O)O)c1	O=C([CH-]O)Nc1cccc(C(=O)O)c1	360.9
cyclopropyl	O=C(CC1CC1)Nc1cccc(C(=O)O)c1	O=C([CH-]C1CC1)Nc1cccc(C(=O)O)c1	361.3
isopropyl	CC(C)CC(=O)Nc1cccc(C(=O)O)c1	CC(C)[CH-]C(=O)Nc1cccc(C(=O)O)c1	361.6
dimethylamino	CN(C)CC(=O)Nc1cccc(C(=O)O)c1	CN(C)[CH-]C(=O)Nc1cccc(C(=O)O)c1	362.5
aminomethyl	NCCC(=O)Nc1cccc(C(=O)O)c1	NC[CH-]C(=O)Nc1cccc(C(=O)O)c1	362.7
fluoro	O=C(CF)Nc1cccc(C(=O)O)c1	O=C([CH-]F)Nc1cccc(C(=O)O)c1	362.8
amino	NCC(=O)Nc1cccc(C(=O)O)c1	N[CH-]C(=O)Nc1cccc(C(=O)O)c1	363.0
methyl	CCC(=O)Nc1cccc(C(=O)O)c1	C[CH-]C(=O)Nc1cccc(C(=O)O)c1	363.2
methoxy	COCC(=O)Nc1cccc(C(=O)O)c1	CO[CH-]C(=O)Nc1cccc(C(=O)O)c1	364.4